Computed torsional profiles (gas phase, the rest relaxed at each angle, atoms numbered as in the SMILES, hydrogens last, machine-learned potential, ±0.1 kcal/mol)

**CCC1CCC1**

C1-C2-C3-C4 angle (degrees): relative energy (kcal/mol)
0: 5.2
15: 4.2
30: 2.5
45: 1.3
60: 0.7
75: 0.0
90: 0.7
105: 2.2
120: 3.6
135: 3.4
150: 1.6
165: 0.2
180: 0.1
195: 0.2
210: 1.6
225: 3.4
240: 3.6
255: 2.2
270: 0.7
285: 0.0
300: 0.7
315: 1.3
330: 2.5
345: 4.2

**COC(=N)CF**

C1-O2-C3-N4 angle (degrees): relative energy (kcal/mol)
0: 0.0
15: 0.3
30: 1.6
45: 3.5
60: 5.1
75: 5.8
90: 6.1
105: 6.2
120: 5.1
135: 3.9
150: 3.1
165: 2.9
180: 2.9
195: 2.9
210: 3.1
225: 3.9
240: 5.1
255: 6.2
270: 6.1
285: 5.8
300: 5.1
315: 3.5
330: 1.6
345: 0.3